Reaction enthalpies from bond strengths (calculated, isolated molecules, 298.15 K, bond dissociation enthalpies in kJ/mol, machine-learned potential, ±2 kJ/mol)

O=C(CB(O)O)SCC1CCC1 + ammonia (N) → NCB(O)O + O=CSCC1CCC1; broken C-C in O=C(CB(O)O)SCC1CCC1 349.3, N-H in ammonia (N) 448.6; formed C-N in NCB(O)O 342.1, C-H in O=CSCC1CCC1 367.9; ΔH 797.9 - 710.0 = 87.9 kJ/mol